Calculated electron affinities of radicals (gas phase, 298.15 K, ±0.5 kcal/mol)

radical	anion	electron affinity (kcal/mol)
COC1[N]CCC(OC(F)(F)F)C1[N+](=O)[O-]	COC1[N-]CCC(OC(F)(F)F)C1[N+](=O)[O-]	49.3
COC1[N]CCN1	COC1[N-]CCN1	28.5
COC1NCSC(Cl)(OC(=O)c2nnc(C([O])=O)o2)C1F	COC1NCSC(Cl)(OC(=O)c2nnc(C(=O)[O-])o2)C1F	109.9
COC1[N]CSCC1N	COC1[N-]CSCC1N	39.8
COC1NCSCC1[NH]	COC1NCSCC1[NH-]	27.9